Calculated reaction enthalpies from bond strengths (isolated molecules, 298.15 K, bond dissociation enthalpies in kJ/mol, from a machine-learned potential, ±2 kJ/mol):

C=C(C)c1ccc(Cl)cc1 + OO → CC(=CO)c1ccc(Cl)cc1 + O
Broken: C-H in C=C(C)c1ccc(Cl)cc1 466.7, O-O in OO 209.5
Formed: C-O in CC(=CO)c1ccc(Cl)cc1 457.0, H-O in O 496.4
ΔH = 676.2 - 953.4 = -277.2 kJ/mol

C=C(C)c1ccc(F)cc1 + C → C=C(C)C + Fc1ccccc1
Broken: C-C in C=C(C)c1ccc(F)cc1 474.2, C-H in C 438.0
Formed: C-C in C=C(C)C 415.3, C-H in Fc1ccccc1 475.6
ΔH = 912.2 - 890.9 = 21.3 kJ/mol

C=CC=C(C)CF + C → C=CC=C(C)CC + F
Broken: C-F in C=CC=C(C)CF 386.4, C-H in C 438.0
Formed: C-C in C=CC=C(C)CC 290.7, F-H in F 570.3
ΔH = 824.4 - 861.0 = -36.6 kJ/mol